Bond dissociation enthalpy by substituent, computed (gas phase, 298.15 K, ±0.5 kcal/mol)

substituent: molecule; product; bond dissociation enthalpy (kcal/mol)
nitro: O=[N+]([O-])c1ccccc1S; O=[N+]([O-])c1cc[c]cc1S + [H]; 113.4
methylthio: CSc1ccccc1S; CSc1cc[c]cc1S + [H]; 112.8
trifluoromethyl: FC(F)(F)c1ccccc1S; FC(F)(F)c1cc[c]cc1S + [H]; 113.1
benzyl: Sc1ccccc1Cc1ccccc1; Sc1c[c]ccc1Cc1ccccc1 + [H]; 112.9
acetoxy: CC(=O)Oc1ccccc1S; CC(=O)Oc1cc[c]cc1S + [H]; 113.4
amino: Nc1ccccc1S; Nc1cc[c]cc1S + [H]; 113.7
methylsulfonyl: CS(=O)(=O)c1ccccc1S; CS(=O)(=O)c1cc[c]cc1S + [H]; 113.0
formyl: O=Cc1ccccc1S; O=Cc1cc[c]cc1S + [H]; 112.8
acetyl: CC(=O)c1ccccc1S; CC(=O)c1cc[c]cc1S + [H]; 112.8
ethyl: CCc1ccccc1S; CCc1cc[c]cc1S + [H]; 112.8
carbamoyl: NC(=O)c1ccccc1S; NC(=O)c1cc[c]cc1S + [H]; 112.8
methyl: Cc1ccccc1S; Cc1cc[c]cc1S + [H]; 112.9